**Heats of reaction, calculated (isolated molecules, 298.15 K, machine-learned potential, ±3 kJ/mol)**

| reaction | heat of reaction (kJ/mol) | ΔG (kJ/mol) |
| --- | --- | --- |
| NS(=O)(=O)C1CSC(Cl)N1 + Cl = NS(=O)(=O)C1CSCN1 + ClCl | 127.7 | 127.1 |
| NS(=O)(=O)C1(Cl)CSCN1 + Cl = NS(=O)(=O)C1CSCN1 + ClCl | 119.6 | 115.8 |
| NS(=O)(=O)C1CS(=O)CN1 + O = NS(=O)(=O)C1CSCN1 + OO | 224.1 | 218.8 |
| NS(=O)(=O)C1(Cl)NCCS1 + Cl = NS(=O)(=O)C1NCCS1 + ClCl | 119.6 | 116.1 |
| NS(=O)(=O)C1NCCS1=O + O = NS(=O)(=O)C1NCCS1 + OO | 206.1 | 199.6 |
| NS(=O)(=O)C1NCC(Cl)S1 + Cl = NS(=O)(=O)C1NCCS1 + ClCl | 125.9 | 123.7 |
| NS(=O)(=O)c1ccc([N+](=O)[O-])o1 + O = NS(=O)(=O)c1ccco1 + O[N+](=O)[O-] | 103.4 | 97.4 |
| NS(=O)(=O)c1occc1Cl + Cl = NS(=O)(=O)c1ccco1 + ClCl | 105.4 | 102.2 |
| NS(=O)(=O)c1cc([N+](=O)[O-])co1 + O = NS(=O)(=O)c1ccco1 + O[N+](=O)[O-] | 111.3 | 106.1 |
| NS(=O)(=O)c1ccc(Cl)o1 + Cl = NS(=O)(=O)c1ccco1 + ClCl | 116.2 | 113.8 |
| NS(=O)(=O)c1cc(Cl)cs1 + Cl = NS(=O)(=O)c1cccs1 + ClCl | 111.5 | 109.5 |
| NS(=O)(=O)c1ccc([N+](=O)[O-])s1 + O = NS(=O)(=O)c1cccs1 + O[N+](=O)[O-] | 101.7 | 97.0 |
| NS(=O)(=O)c1ccc(Cl)s1 + Cl = NS(=O)(=O)c1cccs1 + ClCl | 104.0 | 102.4 |
| NS(=O)(=O)c1cc([N+](=O)[O-])cs1 + O = NS(=O)(=O)c1cccs1 + O[N+](=O)[O-] | 112.2 | 107.5 |
| NS(=O)(=O)c1cc([N+](=O)[O-])no1 + O = NS(=O)(=O)c1ccno1 + O[N+](=O)[O-] | 80.2 | 75.5 |
| NS(=O)(=O)c1cc(Cl)no1 + Cl = NS(=O)(=O)c1ccno1 + ClCl | 104.8 | 103.2 |
| NS(=O)(=O)c1oncc1Cl + Cl = NS(=O)(=O)c1ccno1 + ClCl | 92.0 | 89.2 |
| NS(=O)(=O)c1oncc1[N+](=O)[O-] + O = NS(=O)(=O)c1ccno1 + O[N+](=O)[O-] | 83.9 | 75.5 |
| NS(=O)(=O)c1cc(Cl)ns1 + Cl = NS(=O)(=O)c1ccns1 + ClCl | 116.9 | 114.7 |
| NS(=O)(=O)c1sncc1[N+](=O)[O-] + O = NS(=O)(=O)c1ccns1 + O[N+](=O)[O-] | 101.2 | 92.6 |
| NS(=O)(=O)c1sncc1Cl + Cl = NS(=O)(=O)c1ccns1 + ClCl | 103.0 | 100.6 |
| NS(=O)(=O)c1cc([N+](=O)[O-])ns1 + O = NS(=O)(=O)c1ccns1 + O[N+](=O)[O-] | 100.7 | 96.0 |